Conformers, calculated (gas phase, atoms numbered as in the SMILES, hydrogens last, ±0.1 kcal/mol):

CC(=O)[C@@H]1[C@@H]2OCCC[C@H]2CCC[C@H]1C=O

conformer: shape | energy above the lowest (kcal/mol)
- 1: C1-C2-C4-C5 -98°; C13-C14-C15-O16 132°; C4 on C5 equatorial; C11 on C10 equatorial | 0.00
- 2: C1-C2-C4-C5 -63°; C13-C14-C15-O16 131°; C4 on C5 equatorial; C11 on C10 equatorial | 0.30
- 3: C1-C2-C4-C5 -59°; C13-C14-C15-O16 4°; C4 on C5 equatorial; C11 on C10 equatorial | 0.65
- 4: C1-C2-C4-C5 92°; C13-C14-C15-O16 103°; C4 on C5 equatorial; C11 on C10 equatorial | 2.74

CC(=O)[C@@H]1[C@H](CCO)[C@@H]1NC(=O)c1cnncc1Nc1csnn1

- 1: C1-C2-C4-C5 -160°; C4-C5-C6-C7 -110°; C5-C6-C7-O8 73°; C6-C7-O8-H34 27°; C5-C9-N10-C11 -142°; hydrogen bond O8-H···O3 2.03 Å; hydrogen bond N10-H···O8 1.79 Å; hydrogen bond N19-H···O12 1.85 Å | 0.00
- 2: C1-C2-C4-C5 -129°; C4-C5-C6-C7 80°; C5-C6-C7-O8 56°; C6-C7-O8-H34 71°; C5-C9-N10-C11 110°; hydrogen bond N10-H···O3 1.94 Å; hydrogen bond N19-H···O12 1.77 Å | 0.61
- 3: C1-C2-C4-C5 -125°; C4-C5-C6-C7 -161°; C5-C6-C7-O8 -63°; C6-C7-O8-H34 -74°; C5-C9-N10-C11 102°; hydrogen bond N10-H···O3 1.95 Å; hydrogen bond N19-H···O12 1.84 Å | 1.35
- 4: C1-C2-C4-C5 -126°; C4-C5-C6-C7 -156°; C5-C6-C7-O8 176°; C6-C7-O8-H34 67°; C5-C9-N10-C11 103°; hydrogen bond N10-H···O3 1.95 Å; hydrogen bond N19-H···O12 1.84 Å | 1.75
- 5: C1-C2-C4-C5 -133°; C4-C5-C6-C7 79°; C5-C6-C7-O8 -65°; C6-C7-O8-H34 -63°; C5-C9-N10-C11 140°; hydrogen bond N10-H···O3 1.95 Å | 1.89

CC(=O)[C@@H]1[C@@H](CCO)CC[C@@]2(C(C)C)C[C@@H]([N+](=O)[O-])SC[C@H]12

- 1: C1-C2-C4-C5 -35°; C4-C5-C6-C7 -57°; C5-C6-C7-O8 -49°; C6-C7-O8-H32 -172°; C10-C11-C12-C13 170°; C2 on C4 axial; C6 on C5 axial; C12 on C11 axial; C15 on C11 equatorial; C21 on C22 equatorial; C10 on C11 equatorial; C12 on C11 axial; N17 on C16 equatorial; C4 on C22 equatorial | 0.00
- 2: C1-C2-C4-C5 -145°; C4-C5-C6-C7 -52°; C5-C6-C7-O8 -49°; C6-C7-O8-H32 -172°; C10-C11-C12-C13 74°; C2 on C4 axial; C6 on C5 axial; C12 on C11 axial; C15 on C11 equatorial; C21 on C22 equatorial; C10 on C11 equatorial; C12 on C11 axial; N17 on C16 equatorial; C4 on C22 equatorial | 0.79
- 3: C1-C2-C4-C5 -156°; C4-C5-C6-C7 -60°; C5-C6-C7-O8 72°; C6-C7-O8-H32 71°; C10-C11-C12-C13 -170° | 2.08
- 4: C1-C2-C4-C5 -36°; C4-C5-C6-C7 -81°; C5-C6-C7-O8 173°; C6-C7-O8-H32 60°; C10-C11-C12-C13 45°; C2 on C4 axial; C6 on C5 axial; C12 on C11 axial; C15 on C11 equatorial; C21 on C22 equatorial; C10 on C11 equatorial; C12 on C11 axial; N17 on C16 equatorial; C4 on C22 equatorial | 2.19
- 5: C1-C2-C4-C5 -146°; C4-C5-C6-C7 -177°; C5-C6-C7-O8 -81°; C6-C7-O8-H32 -71°; C10-C11-C12-C13 73°; C2 on C4 axial; C6 on C5 axial; C12 on C11 axial; C15 on C11 equatorial; C21 on C22 equatorial; C10 on C11 equatorial; C12 on C11 axial; N17 on C16 equatorial; C4 on C22 equatorial | 2.21

CC(=O)[C@@H]1[C@@H](CN)[C@@H]1O[C@@]1(Br)C[C@H](C)CCCO1

- 1: C1-C2-C4-C5 -162°; C4-C5-C6-N7 -78°; C5-C6-N7-H26 -62°; C5-C8-O9-C10 179°; C8-O9-C10-Br11 64° | 0.00
- 2: C1-C2-C4-C5 -162°; C4-C5-C6-N7 45°; C5-C6-N7-H26 -162°; C5-C8-O9-C10 -180°; C8-O9-C10-Br11 65° | 0.18
- 3: C1-C2-C4-C5 -176°; C4-C5-C6-N7 30°; C5-C6-N7-H26 158°; C5-C8-O9-C10 88°; C8-O9-C10-Br11 75° | 0.51
- 4: C1-C2-C4-C5 18°; C4-C5-C6-N7 155°; C5-C6-N7-H26 67°; C5-C8-O9-C10 97°; C8-O9-C10-Br11 72° | 1.25
- 5: C1-C2-C4-C5 19°; C4-C5-C6-N7 -83°; C5-C6-N7-H26 63°; C5-C8-O9-C10 93°; C8-O9-C10-Br11 73° | 1.43

CC(=O)[C@@H]1[C@@H](CN)[C@@H]1O[C@]1(Br)C[C@@H](C)CCCO1

- 1: C1-C2-C4-C5 -165°; C4-C5-C6-N7 155°; C5-C6-N7-H26 -55°; C5-C8-O9-C10 -158°; C8-O9-C10-Br11 -71° | 0.00
- 2: C1-C2-C4-C5 9°; C4-C5-C6-N7 46°; C5-C6-N7-H26 -161°; C5-C8-O9-C10 -169°; C8-O9-C10-Br11 -75° | 3.04
- 3: C1-C2-C4-C5 -167°; C4-C5-C6-N7 154°; C5-C6-N7-H26 61°; C5-C8-O9-C10 -161°; C8-O9-C10-Br11 -72° | 4.66
- 4: C1-C2-C4-C5 -174°; C4-C5-C6-N7 -70°; C5-C6-N7-H26 -60°; C5-C8-O9-C10 88°; C8-O9-C10-Br11 61° | 4.98
- 5: C1-C2-C4-C5 -173°; C4-C5-C6-N7 153°; C5-C6-N7-H26 175°; C5-C8-O9-C10 79°; C8-O9-C10-Br11 51° | 6.49

CC(=O)[C@@H]1[C@@H](CN)[C@H]1O[C@@]1(Br)C[C@@H](C)CCCO1

- 1: C1-C2-C4-C5 -147°; C4-C5-C6-N7 161°; C5-C6-N7-H26 179°; C5-C8-O9-C10 -138°; C8-O9-C10-Br11 68° | 0.00
- 2: C1-C2-C4-C5 -159°; C4-C5-C6-N7 25°; C5-C6-N7-H26 -66°; C5-C8-O9-C10 171°; C8-O9-C10-Br11 71°; hydrogen bond N7-H···O9 2.29 Å | 0.72
- 3: C1-C2-C4-C5 -146°; C4-C5-C6-N7 23°; C5-C6-N7-H26 -66°; C5-C8-O9-C10 -116°; C8-O9-C10-Br11 62° | 2.10
- 4: C1-C2-C4-C5 -151°; C4-C5-C6-N7 -84°; C5-C6-N7-H26 64°; C5-C8-O9-C10 162°; C8-O9-C10-Br11 -73° | 2.66
- 5: C1-C2-C4-C5 -150°; C4-C5-C6-N7 -70°; C5-C6-N7-H26 -61°; C5-C8-O9-C10 -108°; C8-O9-C10-Br11 -71° | 3.94